Reaction enthalpies from bond strengths (computed, gas phase, 298.15 K, bond dissociation enthalpies in kJ/mol, ±2 kJ/mol)

CN(C)C(=O)C(=O)c1ccc(C(F)(F)F)cc1 + ammonia (N) → CN(C)N + O=CC(=O)c1ccc(C(F)(F)F)cc1: ΔH 203.8 kJ/mol
  broken: N-C in CN(C)C(=O)C(=O)c1ccc(C(F)(F)F)cc1 378.1, N-H in ammonia (N) 448.6
  formed: N-N in CN(C)N 260.9, C-H in O=CC(=O)c1ccc(C(F)(F)F)cc1 362.0

C#Cc1cscc1Cl + ammonia (N) → Nc1cscc1Cl + acetylene (C#C): ΔH 42.2 kJ/mol
  broken: C-C in C#Cc1cscc1Cl 599.3, N-H in ammonia (N) 448.6
  formed: C-N in Nc1cscc1Cl 448.5, C-H in acetylene (C#C) 557.2

C=CC1CN(SC)CCO1 + hydrogen bromide (Br) → C=CC1CN(Br)CCO1 + methanethiol (CS): ΔH 62.2 kJ/mol
  broken: N-S in C=CC1CN(SC)CCO1 258.7, Br-H in hydrogen bromide (Br) 364.7
  formed: N-Br in C=CC1CN(Br)CCO1 200.9, S-H in methanethiol (CS) 360.3